Relaxed molecules: calculated positions (Å); atoms in the order of the SMILES, hydrogens last

atom x y z
O1 1.194 0.950 -1.176
C2 1.494 -0.040 -0.562
O3 2.733 -0.462 -0.381
C4 0.439 -0.940 0.088
O5 0.787 -1.894 0.737
C6 -1.033 -0.619 -0.212
O7 -1.679 -1.427 -0.827
C8 -1.577 0.696 0.301
O9 -0.616 1.413 1.039
H10 2.685 -1.268 0.160
H11 -2.408 0.466 0.967
H12 -1.970 1.256 -0.549
H13 -0.048 1.870 0.412

Bonds of each atom but hydrogen, with their lengths:
O1: C2 1.203
C2: O1 1.203, O3 1.321, C4 1.532
O3: C2 1.321, H10 0.972
C4: C2 1.532, O5 1.205, C6 1.536
O5: C4 1.205
C6: C4 1.536, O7 1.203, C8 1.513
O7: C6 1.203
C8: C6 1.513, O9 1.408, H11 1.090, H12 1.091
O9: C8 1.408, H13 0.962

Double bonds: O1=C2, C4=O5, C6=O7

SMILES: O=C(O)C(=O)C(=O)CO

---

atom x y z
C1 -1.316 1.822 1.186
C2 -0.685 1.019 0.540
C3 0.043 0.062 -0.171
C4 0.669 -0.329 -1.240
C5 0.642 -1.324 -0.116
H6 -1.870 2.534 1.745
H7 0.999 -0.122 -2.240
H8 1.537 -1.482 0.475
H9 -0.020 -2.181 -0.180

Bonds of each atom but hydrogen, with their lengths:
C1: C2 1.208, H6 1.061
C2: C1 1.208, C3 1.397
C3: C2 1.397, C4 1.299, C5 1.511
C4: C3 1.299, C5 1.501, H7 1.073
C5: C3 1.511, C4 1.501, H8 1.084, H9 1.085

Double bond: C3=C4
Triple bond: C1#C2

SMILES: C#CC1=CC1

---

atom x y z
C1 0.761 1.240 1.655
C2 0.066 -0.053 2.050
C3 -0.437 -0.874 0.848
C4 0.698 -1.307 -0.026
C5 0.812 -1.018 -1.320
C6 -0.223 -0.224 -2.073
C7 0.397 0.967 -2.681
N8 0.886 1.901 -3.155
C9 -1.391 0.182 -1.214
C10 -1.479 -0.123 0.079
H11 1.637 1.044 1.039
H12 1.088 1.787 2.538
H13 0.097 1.888 1.084
H14 0.747 -0.679 2.631
H15 -0.787 0.164 2.697
H16 -0.907 -1.774 1.262
H17 1.481 -1.888 0.450
H18 1.670 -1.353 -1.886
H19 -0.591 -0.824 -2.912
H20 -2.177 0.745 -1.702
H21 -2.353 0.200 0.633

Bonds of each atom but hydrogen, with their lengths:
C1: C2 1.520, H11 1.089, H12 1.089, H13 1.089
C2: C1 1.520, C3 1.540, H14 1.092, H15 1.092
C3: C2 1.540, C4 1.497, C10 1.497, H16 1.096
C4: C3 1.497, C5 1.331, H17 1.085
C5: C4 1.331, C6 1.506, H18 1.081
C6: C5 1.506, C7 1.474, C9 1.506, H19 1.095
C7: C6 1.474, N8 1.156
N8: C7 1.156
C9: C6 1.506, C10 1.331, H20 1.083
C10: C3 1.497, C9 1.331, H21 1.084

Double bonds: C4=C5, C9=C10
Triple bond: C7#N8

C6 [C@H]: H19, C7, C9 anticlockwise seen from C5

SMILES: CC[C@@H]1C=C[C@H](C#N)C=C1

---

atom x y z
C1 1.126 -0.271 -1.554
C2 1.069 -1.370 -0.489
C3 2.254 -1.216 0.466
C4 1.153 -2.731 -1.178
C5 -0.237 -1.298 0.273
C6 -0.696 -0.267 0.982
O7 0.011 0.888 1.166
C8 -0.783 2.006 1.530
C9 -1.487 2.581 0.334
C10 -2.873 2.233 0.033
O11 -2.545 3.487 0.640
H12 2.054 -0.349 -2.124
H13 1.086 0.716 -1.095
H14 0.291 -0.363 -2.248
H15 2.223 -0.252 0.971
H16 2.242 -2.001 1.224
H17 3.193 -1.291 -0.086
H18 1.112 -3.539 -0.447
H19 2.088 -2.821 -1.732
H20 0.328 -2.864 -1.879
H21 -0.876 -2.172 0.265
H22 -1.651 -0.308 1.495
H23 -1.518 1.733 2.292
H24 -0.099 2.738 1.953
H25 -0.845 2.893 -0.482
H26 -3.396 1.538 0.679
H27 -3.228 2.300 -0.986

Bonds of each atom but hydrogen, with their lengths:
C1: C2 1.531, H12 1.092, H13 1.089, H14 1.090
C2: C1 1.531, C3 1.530, C4 1.528, C5 1.514
C3: C2 1.530, H15 1.089, H16 1.091, H17 1.092
C4: C2 1.528, H18 1.090, H19 1.091, H20 1.091
C5: C2 1.514, C6 1.333, H21 1.083
C6: C5 1.333, O7 1.367, H22 1.085
O7: C6 1.367, C8 1.419
C8: O7 1.419, C9 1.502, H23 1.093, H24 1.087
C9: C8 1.502, C10 1.460, O11 1.426, H25 1.084
C10: C9 1.460, O11 1.431, H26 1.083, H27 1.081
O11: C9 1.426, C10 1.431

Double bond: C5=C6

C5=C6 Z: C2 and O7 on the same side

SMILES: CC(C)(C)/C=C\OC[C@H]1CO1

---

atom x y z
N1 -0.690 -1.818 0.712
C2 0.608 -1.152 0.766
C3 1.065 -0.833 -0.649
C4 0.061 0.048 -1.367
N5 -0.208 1.248 -0.559
N6 -0.967 2.235 -1.244
O7 -0.987 3.336 -0.750
O8 -1.482 1.887 -2.291
C9 -0.481 1.128 0.830
O10 -1.308 1.783 1.401
C11 0.438 0.152 1.528
H12 -0.616 -2.720 0.260
H13 -1.053 -1.978 1.643
H14 1.379 -1.748 1.266
H15 2.039 -0.344 -0.610
H16 1.181 -1.752 -1.226
H17 0.460 0.384 -2.320
H18 -0.868 -0.489 -1.549
H19 1.407 0.642 1.640
H20 0.023 -0.009 2.521

Bonds of each atom but hydrogen, with their lengths:
N1: C2 1.460, H12 1.012, H13 1.012
C2: N1 1.460, C3 1.521, C11 1.520, H14 1.095
C3: C2 1.521, C4 1.516, H15 1.091, H16 1.091
C4: C3 1.516, N5 1.471, H17 1.086, H18 1.088
N5: C4 1.471, N6 1.421, C9 1.421
N6: N5 1.421, O7 1.207, O8 1.218
O7: N6 1.207
O8: N6 1.218
C9: N5 1.421, O10 1.200, C11 1.511
O10: C9 1.200
C11: C2 1.520, C9 1.511, H19 1.092, H20 1.088

Double bonds: N6=O7, C9=O10

SMILES: N[C@H]1CCN([N+](=O)[O-])C(=O)C1

---

atom x y z
C1 0.297 2.002 -0.457
O2 -0.541 0.862 -0.344
C3 0.117 -0.333 0.047
C4 0.753 -0.226 1.414
O5 1.125 -0.672 -0.865
C6 -0.992 -1.372 0.001
O7 -1.481 -1.497 -1.322
H8 -0.297 2.773 -0.937
H9 0.614 2.359 0.524
H10 1.173 1.783 -1.065
H11 1.608 0.445 1.379
H12 1.107 -1.204 1.730
H13 0.031 0.149 2.135
H14 0.675 -1.010 -1.648
H15 -0.592 -2.343 0.283
H16 -1.785 -1.089 0.696
H17 -1.812 -0.628 -1.567

Bonds of each atom but hydrogen, with their lengths:
C1: O2 1.419, H8 1.085, H9 1.091, H10 1.089
O2: C1 1.419, C3 1.419
C3: O2 1.419, C4 1.512, O5 1.401, C6 1.520
C4: C3 1.512, H11 1.087, H12 1.087, H13 1.087
O5: C3 1.401, H14 0.964
C6: C3 1.520, O7 1.416, H15 1.087, H16 1.092
O7: C6 1.416, H17 0.962

SMILES: CO[C@](C)(O)CO